Calculated enthalpies of homolysis (isolated molecules, 298.15 K, ±0.5 kcal/mol)

**CC#CCOC(=N)CC(N)=O**

| bond | radicals formed | enthalpy of homolysis (kcal/mol) |
| --- | --- | --- |
| C-C | [CH3] + [C]#CCOC(=N)CC(N)=O | 126.8 |
| C-C | [C]#CC + [CH2]OC(=N)CC(N)=O | 122.1 |
| C-O | [CH2]C#CC + N=C([O])CC(N)=O | 67.4 |
| C-O | CC#CC[O] + N=[C]CC(N)=O | 97.6 |
| C-C | CC#CCO[C]=N + [CH2]C(N)=O | 91.5 |
| C-C | [CH2]C(=N)OCC#CC + N[C]=O | 81.7 |
| C-N | CC#CCOC(=N)C[C]=O + [NH2] | 100.7 |
| C-H | [CH2]C#CCOC(=N)CC(N)=O + [H] | 91.5 |
| C-H | CC#C[CH]OC(=N)CC(N)=O + [H] | 87.8 |
| N-H | CC#CCOC(=[N])CC(N)=O + [H] | 99.4 |
| C-H | CC#CCOC(=N)[CH]C(N)=O + [H] | 91.3 |
| N-H | CC#CCOC(=N)CC([NH])=O + [H] | 113.9 |

**CC#CCOC(=N)COC(F)(F)F**

| bond | radicals formed | enthalpy of homolysis (kcal/mol) |
| --- | --- | --- |
| C-C | [CH3] + [C]#CCOC(=N)COC(F)(F)F | 126.7 |
| C-C | [C]#CC + [CH2]OC(=N)COC(F)(F)F | 121.5 |
| C-O | [CH2]C#CC + N=C([O])COC(F)(F)F | 69.1 |
| C-O | CC#CC[O] + N=[C]COC(F)(F)F | 100.5 |
| C-C | CC#CCO[C]=N + [CH2]OC(F)(F)F | 93.4 |
| C-O | [CH2]C(=N)OCC#CC + [O]C(F)(F)F | 90.9 |
| C-O | CC#CCOC(=N)C[O] + F[C](F)F | 103.3 |
| C-F | CC#CCOC(=N)CO[C](F)F + [F] | 128.1 |
| C-H | [CH2]C#CCOC(=N)COC(F)(F)F + [H] | 91.4 |
| C-H | CC#C[CH]OC(=N)COC(F)(F)F + [H] | 87.7 |
| N-H | CC#CCOC(=[N])COC(F)(F)F + [H] | 102.1 |
| C-H | CC#CCOC(=N)[CH]OC(F)(F)F + [H] | 93.1 |

**CC#CCOC(=N)C[Si](C)(C)C**

| bond | radicals formed | enthalpy of homolysis (kcal/mol) |
| --- | --- | --- |
| C-C | [CH3] + [C]#CCOC(=N)C[Si](C)(C)C | 126.2 |
| C-C | [C]#CC + [CH2]OC(=N)C[Si](C)(C)C | 121.1 |
| C-O | [CH2]C#CC + C[Si](C)(C)CC(=N)[O] | 64.8 |
| C-O | CC#CC[O] + C[Si](C)(C)C[C]=N | 98.2 |
| C-C | CC#CCO[C]=N + [CH2][Si](C)(C)C | 94.9 |
| C-Si | [CH2]C(=N)OCC#CC + C[Si](C)C | 87.5 |
| C-Si | CC#CCOC(=N)C[Si](C)C + [CH3] | 92.8 |
| C-H | [CH2]C#CCOC(=N)C[Si](C)(C)C + [H] | 91.1 |
| C-H | CC#C[CH]OC(=N)C[Si](C)(C)C + [H] | 87.1 |
| N-H | CC#CCOC(=[N])C[Si](C)(C)C + [H] | 98.4 |
| C-H | CC#CCOC(=N)[CH][Si](C)(C)C + [H] | 93.8 |
| C-H | [CH2][Si](C)(C)CC(=N)OCC#CC + [H] | 101.3 |

**CC#CCOC(C)=N**

| bond | radicals formed | enthalpy of homolysis (kcal/mol) |
| --- | --- | --- |
| C-C | [CH3] + [C]#CCOC(C)=N | 126.2 |
| C-C | [C]#CC + [CH2]OC(C)=N | 121.1 |
| C-O | [CH2]C#CC + CC(=N)[O] | 65.9 |
| C-O | CC#CC[O] + C[C]=N | 98.2 |
| C-C | CC#CCO[C]=N + [CH3] | 95.3 |
| C-H | [CH2]C#CCOC(C)=N + [H] | 91.1 |
| C-H | CC#C[CH]OC(C)=N + [H] | 87.3 |
| C-H | [CH2]C(=N)OCC#CC + [H] | 96.3 |
| N-H | CC#CCOC(C)=[N] + [H] | 98.4 |

**CC(=N)OCB(O)O**

| bond | radicals formed | enthalpy of homolysis (kcal/mol) |
| --- | --- | --- |
| C-C | [CH3] + N=[C]OCB(O)O | 96.4 |
| C-O | C[C]=N + [O]CB(O)O | 96.6 |
| C-O | CC(=N)[O] + [CH2]B(O)O | 76.2 |
| C-B | [CH2]OC(C)=N + O[B]O | 103.6 |
| B-O | CC(=N)OC[B]O + [OH] | 154.1 |
| C-H | [CH2]C(=N)OCB(O)O + [H] | 96.8 |
| N-H | CC(=[N])OCB(O)O + [H] | 99.6 |
| C-H | CC(=N)O[CH]B(O)O + [H] | 92.3 |
| O-H | CC(=N)OCB([O])O + [H] | 118.3 |

**CC(=N)OCBr**

| bond | radicals formed | enthalpy of homolysis (kcal/mol) |
| --- | --- | --- |
| C-C | [CH3] + N=[C]OCBr | 95.4 |
| C-O | C[C]=N + [O]CBr | 93.7 |
| C-O | CC(=N)[O] + [CH2]Br | 76.6 |
| C-Br | [CH2]OC(C)=N + [Br] | 67.0 |
| C-H | [CH2]C(=N)OCBr + [H] | 96.4 |
| N-H | CC(=[N])OCBr + [H] | 97.5 |
| C-H | CC(=N)O[CH]Br + [H] | 97.7 |

**CC(=N)OCC(C)(C)C**

| bond | radicals formed | enthalpy of homolysis (kcal/mol) |
| --- | --- | --- |
| C-C | [CH3] + CC(C)(C)CO[C]=N | 94.9 |
| C-O | C[C]=N + CC(C)(C)C[O] | 97.4 |
| C-O | CC(=N)[O] + [CH2]C(C)(C)C | 81.4 |
| C-C | [CH2]OC(C)=N + C[C](C)C | 87.3 |
| C-C | C[C](C)COC(C)=N + [CH3] | 88.3 |
| C-H | [CH2]C(=N)OCC(C)(C)C + [H] | 96.3 |
| N-H | CC(=[N])OCC(C)(C)C + [H] | 98.0 |
| C-H | CC(=N)O[CH]C(C)(C)C + [H] | 98.7 |
| C-H | [CH2]C(C)(C)COC(C)=N + [H] | 102.6 |

**CC(=N)OCC(C)C**

| bond | radicals formed | enthalpy of homolysis (kcal/mol) |
| --- | --- | --- |
| C-C | [CH3] + CC(C)CO[C]=N | 94.9 |
| C-O | C[C]=N + CC(C)C[O] | 97.8 |
| C-O | CC(=N)[O] + [CH2]C(C)C | 80.8 |
| C-C | [CH2]OC(C)=N + C[CH]C | 88.1 |
| C-C | C[CH]COC(C)=N + [CH3] | 89.5 |
| C-H | [CH2]C(=N)OCC(C)C + [H] | 96.2 |
| N-H | CC(=[N])OCC(C)C + [H] | 98.0 |
| C-H | CC(=N)O[CH]C(C)C + [H] | 98.2 |
| C-H | C[C](C)COC(C)=N + [H] | 97.6 |
| C-H | [CH2]C(C)COC(C)=N + [H] | 101.9 |